**Calculated geometry (isolated molecules, Å, at the energy minimum)**

O=C(O)/C=C\OCc1ccccc1, C10H10O3:

Rotational constants (GHz): 1.852, 0.370, 0.353

23
O=C(O)/C=C\OCc1ccccc1
H 1.4751 -1.3687 -0.0957
H 0.0083 -1.3574 -1.9759
O -1.4240 -2.6639 2.3243
C -0.5854 2.6562 0.0973
H 1.9039 -2.3150 2.0807
H 0.5894 4.3027 -0.6250
C -0.6491 -0.8869 -1.2424
O 0.1730 -3.1882 3.7684
C 0.6329 1.1673 -1.9057
H 1.6722 2.9760 -2.4097
H 1.1146 0.5842 -2.6804
C 0.9483 2.5147 -1.7535
H -1.6783 -1.0111 -1.5703
C -0.2969 0.5626 -1.0663
C 0.8843 -2.2451 1.7382
C -0.1308 -2.7395 2.6951
C -0.9054 1.3150 -0.0610
H -1.6180 0.8444 0.6035
H -1.0565 3.2320 0.8808
H -1.4825 -2.2943 1.4328
C 0.3403 3.2589 -0.7510
O -0.5787 -1.6187 -0.0105
C 0.6632 -1.7252 0.5264

O=C(O)C/C=C\OCC(F)(F)F, C6H7F3O3:

Rotational constants (GHz): 1.990, 0.362, 0.348

19
O=C(O)C/C=C\OCC(F)(F)F
C -2.5778 -0.6432 -1.4902
O -3.1754 -1.8460 -1.3664
H 0.7319 2.0708 0.1000
H 2.0669 0.0282 2.5427
C -0.9940 0.9510 -0.4196
H -3.6582 -1.9916 -2.1895
H -1.3318 1.6958 -1.1235
C 1.9404 0.4365 1.5434
H -2.5523 -0.1704 0.5516
F 4.1134 -0.2228 1.0058
F 2.5374 -1.6395 0.5956
C -1.8123 -0.2853 -0.2459
H -1.1962 -1.1355 0.0450
O 0.5919 0.2990 1.1907
O -2.6849 0.0343 -2.4773
C 2.8417 -0.3437 0.6087
F 2.7606 0.1039 -0.6458
C 0.1339 1.1797 0.2427
H 2.2646 1.4788 1.5319

O=C(O)C/C=C/OCc1ccc(C(F)(F)F)cc1, C12H11F3O3:

Rotational constants (GHz): 0.674, 0.171, 0.153

29
O=C(O)C/C=C/OCc1ccc(C(F)(F)F)cc1
C 1.9690 0.5882 0.1011
H -2.8907 0.6006 -2.1445
F -3.8038 -1.6156 -2.6339
O 3.8101 -1.0675 1.4523
H 2.8743 -0.6577 -1.3993
C 1.6663 1.8847 0.0324
C -2.8438 -0.8955 -0.6089
C 4.0620 -0.7491 0.3210
C 3.1634 0.0331 -0.6022
H 3.7558 0.8148 -1.0777
H -1.3441 2.1205 -0.9474
H 1.3675 -0.1076 0.6666
C -0.1904 1.7510 1.4805
H 5.7199 -1.6055 0.3487
H -1.0469 -0.7038 2.2486
O 5.2143 -1.0908 -0.2927
C -1.1082 0.8156 0.7339
C -1.4632 -0.4086 1.2940
F -5.0671 -1.6087 -0.8934
C -2.3324 -1.2642 0.6300
C -1.6305 1.1767 -0.5053
C -3.8070 -1.8048 -1.3106
H 0.4285 1.1917 2.1868
F -3.5259 -3.0944 -1.0908
O 0.6304 2.5308 0.6278
H -2.5968 -2.2179 1.0628
H -0.7776 2.4779 2.0395
C -2.4950 0.3242 -1.1784
H 2.2620 2.5820 -0.5411